Distorted molecules: calculated positions (Å) and forces (kJ/mol/Å, ±0.9); atoms in the order of the SMILES, hydrogens last

# COC(=O)COC(=O)/C=C\c1ccc(N)cc1

Energy above the relaxed shape: 588.8 kJ/mol

30
positions, forces
C -1.770 5.226 -0.544 -411.7 331.5 -391.6
O -1.685 4.284 -1.698 -53.9 34.9 325.9
C -2.133 3.050 -1.208 430.2 154.9 -874.0
O -2.460 2.757 -0.175 -233.1 -130.3 636.7
C -1.860 2.116 -2.412 265.4 198.0 -186.4
O -2.092 0.834 -2.059 80.2 -260.1 147.4
C -1.069 0.194 -1.257 249.5 193.3 -242.9
O 0.074 0.811 -1.149 -505.1 -285.5 20.4
C -1.535 -1.237 -1.032 379.1 272.7 205.6
C -0.831 -2.109 -0.205 -507.9 357.6 -464.3
C 0.321 -2.104 0.414 532.4 -656.9 466.0
C 1.423 -1.269 0.507 -5.6 341.2 -189.9
C 2.635 -1.361 1.068 -309.6 -783.8 239.9
C 2.767 -2.787 1.815 505.9 892.5 -132.0
N 3.979 -2.915 2.448 183.0 701.6 -515.7
C 1.813 -3.629 1.844 -547.4 -559.9 -89.9
C 0.605 -3.490 1.040 125.0 330.0 102.9
H -1.258 4.969 0.316 120.8 -74.1 127.8
H -1.495 6.311 -0.998 -31.5 -265.8 118.8
H -2.963 5.291 -0.321 284.3 -2.6 -10.6
H -2.495 2.438 -3.260 -4.0 -51.8 54.7
H -0.677 2.276 -2.942 -316.4 -29.7 202.8
H -2.493 -1.454 -1.349 -153.7 -35.5 -63.4
H -1.434 -2.920 -0.171 -111.0 -292.6 69.2
H 1.308 -0.368 -0.063 -28.6 49.1 -6.8
H 3.366 -0.678 1.015 242.6 208.3 -9.0
H 4.500 -2.063 2.842 -149.2 -135.0 -151.6
H 3.970 -3.476 3.108 -3.7 -692.4 722.7
H 1.932 -4.633 2.377 -4.8 146.2 -64.8
H -0.093 -4.319 1.139 -21.0 44.3 -47.8

# O=[N+]([O-])C[C@H](O)[C@@H](O)Cc1ccccc1

Energy above the relaxed shape: 49.3 kJ/mol

28
positions, forces
O 3.637 -0.221 1.603 -47.8 -15.6 -2.5
N 3.157 -1.292 1.228 298.9 -114.4 -105.4
O 3.868 -2.162 0.640 -194.1 146.7 111.3
C 1.752 -1.558 1.526 -68.6 -164.5 -45.3
C 0.892 -0.393 1.141 -0.2 135.9 -93.5
O 1.080 0.727 1.996 1.7 -23.1 -7.3
C -0.561 -0.746 1.230 -114.8 -170.6 46.3
O -0.876 -1.170 2.586 37.6 51.7 -65.1
C -1.541 0.334 0.793 177.5 102.8 -29.8
C -1.345 0.678 -0.673 -90.3 -122.2 47.9
C -1.903 -0.158 -1.643 -70.2 -62.4 91.8
C -1.770 0.102 -2.976 147.5 198.1 -102.5
C -0.998 1.233 -3.389 -26.6 -89.6 171.7
C -0.389 2.029 -2.378 -47.1 -18.8 -407.6
C -0.589 1.741 -1.095 73.5 132.0 365.1
H 1.685 -1.783 2.593 1.2 13.6 -12.9
H 1.463 -2.475 0.945 37.5 88.0 54.6
H 1.101 -0.091 0.074 -1.7 -34.1 80.6
H 2.033 0.828 2.074 13.0 16.6 8.6
H -0.747 -1.648 0.593 18.3 57.9 49.8
H -0.616 -0.418 3.139 -8.8 -23.8 -8.1
H -1.351 1.214 1.416 1.9 4.1 -13.4
H -2.512 0.006 1.038 -111.1 -51.1 -4.8
H -2.512 -1.022 -1.352 26.5 33.0 9.8
H -2.209 -0.511 -3.721 -36.8 -49.2 -41.4
H -0.859 1.423 -4.430 6.9 24.0 -37.9
H 0.174 2.885 -2.704 21.1 15.7 15.0
H -0.142 2.422 -0.318 -44.9 -80.6 -75.1

# OCC(Cl)CO

Energy above the relaxed shape: 134.5 kJ/mol

13
positions, forces
O -2.425 0.097 -0.044 167.2 -103.9 -18.0
C -1.033 -0.015 -0.592 -233.1 93.6 443.5
C -0.053 0.409 0.450 203.0 107.1 25.1
Cl -0.094 -0.840 1.649 -11.7 -74.0 165.6
C 1.523 0.495 -0.042 -573.5 85.5 -199.6
O 1.781 -0.703 -0.595 137.8 -79.1 -219.2
H -2.516 -0.684 0.560 14.3 108.7 -78.4
H -0.875 -0.941 -0.922 64.8 -366.6 -99.8
H -0.921 0.589 -1.360 -19.1 310.3 -362.9
H -0.361 1.396 0.833 7.0 -54.8 27.2
H 1.256 1.152 -0.917 156.6 15.1 88.5
H 2.179 0.807 0.709 83.7 83.9 96.1
H 1.797 -1.368 0.052 3.2 -125.6 131.9

# CC(=O)N[C@H](Br)C[N+](=O)[O-]

Energy above the relaxed shape: 320.6 kJ/mol

17
positions, forces
C -0.003 1.445 2.485 -125.7 323.5 -55.4
C -0.357 0.309 1.674 -350.1 -732.0 474.9
O -0.998 -0.837 2.304 322.8 599.6 -345.0
N -0.002 0.222 0.407 28.1 92.2 -26.7
C -0.068 -0.913 -0.270 -303.0 -655.6 -259.5
Br 1.693 -2.112 -0.282 -99.5 94.0 13.1
C -0.451 -0.784 -1.942 -4.8 -10.5 462.9
N 0.594 -0.058 -2.623 39.6 -1.0 88.6
O 1.099 0.958 -2.082 -68.7 -119.4 -101.8
O 0.916 -0.615 -3.640 111.4 74.8 -116.3
H -0.318 2.374 1.783 97.2 -150.0 173.9
H -0.614 1.502 3.424 71.7 -23.4 -99.2
H 1.075 1.477 2.691 -34.2 6.7 -10.6
H 0.463 0.901 -0.134 70.1 164.2 -0.6
H -0.925 -1.728 0.326 265.2 257.8 -182.0
H -0.683 -1.741 -2.382 66.3 -16.1 -3.1
H -1.344 -0.219 -1.929 -86.4 94.9 -13.2

# C#CCC[C@H](Cl)C(F)(F)F

Energy above the relaxed shape: 595.5 kJ/mol

16
positions, forces
C 0.992 -1.653 -2.154 -111.2 -454.3 -1235.8
C 1.279 -1.246 -1.145 222.8 371.2 1209.9
C 1.360 -0.881 0.393 -129.5 308.9 -567.6
C -0.110 -0.395 0.789 881.3 528.2 233.3
C -0.431 0.808 -0.089 285.8 393.6 264.0
Cl 0.892 2.218 0.322 -84.8 -131.5 -58.9
C -1.745 1.428 0.522 1178.1 1024.0 -495.0
F -2.205 2.471 -0.320 127.0 285.6 76.5
F -1.750 1.790 1.679 -64.1 101.3 546.6
F -2.415 0.661 0.084 -1450.1 -1577.4 -335.7
H 1.168 -2.036 -3.231 -94.5 88.7 247.9
H 2.196 -0.114 0.430 -147.7 -54.3 50.1
H 1.661 -1.708 0.850 97.6 -337.0 214.3
H 0.250 -0.125 1.925 -230.9 -27.3 -236.4
H -0.786 -1.033 0.588 -439.9 -500.0 -52.0
H -0.391 0.747 -1.210 -39.8 -19.5 138.8

# O=C(/C=C(/O)c1ccc(F)cc1)CC1CC1

Energy above the relaxed shape: 59.2 kJ/mol

29
positions, forces
O 0.281 0.082 0.905 17.6 -34.9 -65.5
C 0.798 -0.659 0.072 -11.6 53.2 55.8
C 0.698 -0.515 -1.400 -3.6 11.4 168.5
C -0.061 0.359 -2.048 -105.9 140.8 144.8
O -0.150 0.230 -3.356 -55.5 70.9 -200.6
C -0.893 1.481 -1.456 57.1 -149.3 -79.8
C -2.224 1.613 -1.830 -67.2 -186.5 -151.6
C -3.018 2.608 -1.367 118.7 137.3 100.7
C -2.391 3.557 -0.525 -316.2 54.1 -7.3
F -3.216 4.566 -0.044 97.2 -84.0 -48.6
C -1.117 3.482 -0.111 96.6 -109.0 -42.6
C -0.370 2.382 -0.595 163.4 177.4 136.0
C 1.647 -1.816 0.523 240.1 100.7 73.6
C 1.763 -2.036 2.033 -62.7 114.4 -232.5
C 2.112 -3.367 2.522 115.7 -81.6 167.5
C 0.723 -2.859 2.660 -228.4 -101.3 -79.7
H 1.219 -1.206 -1.997 59.4 -79.7 -54.0
H -0.594 1.021 -3.721 34.2 -66.9 19.8
H -2.669 0.848 -2.512 39.8 65.5 60.4
H -4.032 2.702 -1.636 -89.3 14.3 -15.7
H -0.707 4.206 0.548 27.6 36.5 36.3
H 0.684 2.341 -0.275 -70.2 -24.1 -26.8
H 2.705 -1.658 0.103 -128.9 -9.5 34.1
H 1.304 -2.688 0.060 -58.1 -150.1 -78.2
H 2.064 -1.154 2.540 36.7 38.3 56.4
H 2.313 -4.178 1.849 -2.2 -6.2 -34.0
H 2.721 -3.421 3.443 -41.2 2.5 -60.8
H 0.308 -2.559 3.597 15.1 1.5 49.6
H -0.081 -3.314 1.997 122.0 64.0 74.3